One bond to hydrogen stretched or pressed, calculated positions (bohr) and forces (hartree/bohr, ±0.00018). Atoms in the order of the SMILES, hydrogens last

| molecule | bond | relaxed length (bohr) | length (bohr) | force on H, away from its neighbour (hartree/bohr) | energy above the relaxed shape (hartree) |
| --- | --- | --- | --- | --- | --- |
| C[C@H](Cl)CN | C2–H9 | 2.057 | 2.674 | -0.0845 | 0.0355 |
| O=C(O)C[C@H]1O[C@H]1Br | C4–H11 | 2.061 | 2.474 | -0.0764 | 0.0193 |
| C=C(C)COCC(C)(C)C | C9–H23 | 2.064 | 1.898 | 0.0714 | 0.0054 |

C[C@H](Cl)CN

atom x y z Fx Fy Fz
C1 2.681 1.788 -0.597 -0.0040 0.0044 -0.0031
C2 0.026 1.094 0.199 -0.0474 0.0421 -0.0289
Cl3 -0.359 1.740 3.518 -0.0006 0.0003 -0.0044
C4 -0.578 -1.675 -0.297 -0.0069 0.0038 -0.0032
N5 -3.104 -2.521 0.348 0.0011 -0.0010 0.0002
H6 3.079 3.767 -0.214 0.0000 -0.0004 0.0001
H7 2.902 1.451 -2.619 -0.0001 0.0000 0.0004
H8 4.055 0.638 0.415 -0.0007 -0.0008 0.0010
H9 -1.777 2.653 -1.013 0.0572 -0.0501 0.0368
H10 -0.269 -2.016 -2.309 0.0002 0.0002 0.0003
H11 0.786 -2.832 0.730 0.0005 0.0011 0.0009
H12 -3.445 -2.190 2.200 0.0001 0.0000 0.0001
H13 -4.411 -1.536 -0.638 0.0005 0.0004 -0.0003

O=C(O)C[C@H]1O[C@H]1Br

atom x y z Fx Fy Fz
O1 -0.986 0.430 -3.730 0.0014 -0.0006 -0.0009
C2 -2.108 0.746 -1.781 -0.0022 0.0048 0.0031
O3 -4.639 0.926 -1.648 -0.0001 -0.0003 0.0000
C4 -0.905 1.005 0.781 -0.0117 0.0593 0.0220
C5 1.890 0.610 0.613 -0.0010 0.0048 0.0013
O6 3.163 0.048 2.965 -0.0002 -0.0004 -0.0011
C7 3.074 -1.824 1.106 -0.0003 -0.0007 0.0012
Br8 1.097 -4.777 1.808 0.0000 0.0000 0.0000
H9 -5.261 0.745 -3.354 0.0000 -0.0002 -0.0001
H10 -1.766 -0.345 2.072 -0.0008 0.0037 0.0016
H11 -1.403 3.267 1.651 0.0150 -0.0699 -0.0270
H12 2.911 1.910 -0.595 -0.0002 -0.0004 0.0001
H13 4.850 -2.366 0.258 0.0000 0.0001 -0.0002

C=C(C)COCC(C)(C)C

atom x y z Fx Fy Fz
C1 1.538 -4.076 -4.998 -0.0003 0.0003 0.0000
C2 1.296 -1.630 -4.445 -0.0003 0.0000 -0.0001
C3 -0.701 0.027 -5.578 0.0003 -0.0003 -0.0002
C4 3.074 -0.353 -2.630 0.0003 0.0001 0.0002
O5 1.801 0.992 -0.699 -0.0001 -0.0004 0.0002
C6 0.540 -0.633 1.006 -0.0002 -0.0003 -0.0005
C7 -0.800 0.916 3.023 0.0015 0.0015 0.0011
C8 1.118 2.500 4.481 -0.0001 0.0001 0.0003
C9 -2.759 2.634 1.787 0.0446 0.0368 0.0334
C10 -2.111 -0.926 4.813 -0.0001 0.0005 0.0001
H11 0.311 -4.990 -6.354 0.0000 0.0000 0.0000
H12 2.985 -5.219 -4.117 0.0002 -0.0001 0.0001
H13 -1.875 -1.016 -6.904 0.0001 0.0000 0.0001
H14 0.159 1.622 -6.564 -0.0001 0.0000 0.0000
H15 -1.900 0.820 -4.102 -0.0001 0.0002 0.0001
H16 4.368 -1.743 -1.804 -0.0001 0.0001 -0.0002
H17 4.189 1.063 -3.632 0.0000 0.0000 0.0001
H18 -0.838 -1.808 -0.006 0.0002 0.0000 0.0001
H19 1.918 -1.910 1.894 -0.0001 0.0001 -0.0001
H20 2.526 1.296 5.388 0.0002 0.0000 0.0000
H21 2.097 3.802 3.224 -0.0002 -0.0003 0.0002
H22 0.173 3.594 5.952 0.0002 -0.0002 -0.0003
H23 -4.042 1.613 0.832 -0.0481 -0.0387 -0.0358
H24 -3.757 3.732 3.218 0.0012 0.0006 0.0006
H25 -1.862 3.939 0.473 0.0009 0.0006 0.0009
H26 -3.091 0.103 6.306 0.0001 -0.0001 -0.0002
H27 -3.500 -2.074 3.813 -0.0001 -0.0002 0.0000
H28 -0.749 -2.191 5.704 0.0001 -0.0002 0.0001